**Calculated electron affinities of radicals (gas phase, 298.15 K, from a machine-learned potential, ±2 kJ/mol)**

| radical | anion | electron affinity (kJ/mol) |
| --- | --- | --- |
| CC#CC=C(C)[NH] | CC#CC=C(C)[NH-] | 140.0 |
| C=CCC=C(C)C[O] | C=CCC=C(C)C[O-] | 190.7 |
| CC(=CB([O])O)CCO | CC(=CB([O-])O)CCO | 318.0 |
| CC(=CC([O])=O)[N+](=O)[O-] | CC(=CC(=O)[O-])[N+](=O)[O-] | 401.5 |